Conformers, computed (gas phase, atoms numbered as in the SMILES, hydrogens last, from a machine-learned potential, ±0.4 kJ/mol):

**NC(=O)[C@@]12OC[C@@H]3[C@H](CCO)COC[C@@]31[C@@H](OC(F)(F)F)[C@@H]2Br**

conformer: shape | energy above the lowest (kJ/mol)
- 1: H24-N1-C2-O3 161°; N1-C2-C4-O5 53°; C7-C8-C9-C10 61°; C8-C9-C10-O11 177°; C9-C10-O11-H34 180°; C6 on C7 axial; C9 on C8 equatorial; C16 on C15 axial; C4 on C15 equatorial | 0.00
- 2: H24-N1-C2-O3 162°; N1-C2-C4-O5 48°; C7-C8-C9-C10 60°; C8-C9-C10-O11 -77°; C9-C10-O11-H34 174°; C6 on C7 axial; C9 on C8 equatorial; C16 on C15 axial; C4 on C15 equatorial | 1.22
- 3: H24-N1-C2-O3 161°; N1-C2-C4-O5 52°; C7-C8-C9-C10 174°; C8-C9-C10-O11 -58°; C9-C10-O11-H34 -179°; C6 on C7 axial; C9 on C8 equatorial; C16 on C15 axial; C4 on C15 equatorial | 1.55
- 4: H24-N1-C2-O3 161°; N1-C2-C4-O5 53°; C7-C8-C9-C10 61°; C8-C9-C10-O11 173°; C9-C10-O11-H34 64°; C6 on C7 axial; C9 on C8 equatorial; C16 on C15 axial; C4 on C15 equatorial | 3.02
- 5: H24-N1-C2-O3 161°; N1-C2-C4-O5 53°; C7-C8-C9-C10 61°; C8-C9-C10-O11 -179°; C9-C10-O11-H34 -65°; C6 on C7 axial; C9 on C8 equatorial; C16 on C15 axial; C4 on C15 equatorial | 6.63

**NC(=O)[C@@]12OC[C@H]3[C@@H](CCO)COC[C@@]31[C@@H](OC(F)(F)F)[C@@H]2Br**

- 1: H24-N1-C2-O3 10°; N1-C2-C4-O5 68°; C7-C8-C9-C10 -81°; C8-C9-C10-O11 64°; C9-C10-O11-H34 50°; hydrogen bond O11-H···O3 1.95 Å | 0.00
- 2: H24-N1-C2-O3 161°; N1-C2-C4-O5 70°; C7-C8-C9-C10 -91°; C8-C9-C10-O11 56°; C9-C10-O11-H34 56°; C6 on C7 equatorial; C9 on C8 axial; C16 on C15 axial; C4 on C15 equatorial; hydrogen bond O11-H···O3 1.89 Å | 2.09
- 3: H24-N1-C2-O3 158°; N1-C2-C4-O5 70°; C7-C8-C9-C10 -81°; C8-C9-C10-O11 -63°; C9-C10-O11-H34 -68°; C6 on C7 equatorial; C9 on C8 axial; C16 on C15 axial; C4 on C15 equatorial | 14.87
- 4: H24-N1-C2-O3 159°; N1-C2-C4-O5 72°; C7-C8-C9-C10 -73°; C8-C9-C10-O11 -66°; C9-C10-O11-H34 69° | 17.75

**NC(=O)[C@@]12SC[C@@H](S(N)(=O)=O)[C@@H]1C[C@@](N)([N+](=O)[O-])C[C@@H]2/C=N/O**

- 1: H24-N1-C2-O3 15°; N1-C2-C4-S5 29°; C6-C7-S8-N9 163°; C7-S8-N9-H29 -90°; C13-C14-N15-H34 58°; C2 on C4 equatorial; S5 on C4 axial; C7 on C12 equatorial; N15 on C14 equatorial; N16 on C14 axial; C21 on C20 equatorial; hydrogen bond N9-H···O3 2.12 Å | 0.00
- 2: H24-N1-C2-O3 -5°; N1-C2-C4-S5 23°; C6-C7-S8-N9 60°; C7-S8-N9-H29 86°; C13-C14-N15-H34 56°; C2 on C4 equatorial; S5 on C4 axial; C7 on C12 equatorial; N15 on C14 equatorial; N16 on C14 axial; C21 on C20 equatorial; hydrogen bond N9-H···O3 2.27 Å | 8.34
- 3: H24-N1-C2-O3 -179°; N1-C2-C4-S5 6°; C6-C7-S8-N9 -59°; C7-S8-N9-H29 -111°; C13-C14-N15-H34 51° | 10.84
- 4: H24-N1-C2-O3 -6°; N1-C2-C4-S5 -35°; C6-C7-S8-N9 -52°; C7-S8-N9-H29 -115°; C13-C14-N15-H34 170°; C2 on C4 axial; S5 on C4 equatorial; C7 on C12 axial; N15 on C14 axial; N16 on C14 equatorial; C21 on C20 axial | 13.98
- 5: H24-N1-C2-O3 163°; N1-C2-C4-S5 66°; C6-C7-S8-N9 -52°; C7-S8-N9-H29 -116°; C13-C14-N15-H34 48°; C2 on C4 axial; S5 on C4 equatorial; C7 on C12 axial; N15 on C14 axial; N16 on C14 equatorial; C21 on C20 axial | 18.44